## Reaction thermochemistry (computed, isolated molecules, 298.15 K, from a machine-learned potential, ±0.8 kcal/mol)

reaction: type; heat of reaction (kcal/mol); Gibbs energy of reaction (kcal/mol)
O=C(Cc1ccccc1)ON=CCO + ClCl ⇌ O=C(Cc1ccc(Cl)cc1)ON=CCO + Cl: chlorination of the aromatic ring; -29.3; -29.4
NC(=O)CCc1cccc(C(=O)O)c1 + O[N+](=O)[O-] ⇌ NC(=O)CCc1cc(C(=O)O)cc([N+](=O)[O-])c1 + O: nitration of the aromatic ring with nitric acid; -29.3; -27.8
NC(=O)C1CC(Cl)C1 + O ⇌ NC(=O)C1CC(O)C1 + Cl: exchange of chlorine for hydroxyl; 3.1; 4.5
NC(=O)COc1cccc(S)c1 + C ⇌ CC(N)=O + COc1cccc(S)c1: exchange of groups with methane; 4.7; 0.9
CC(C)(C)CNC(=O)CC(C)(C)C + O ⇌ CC(C)(C)CC(=O)O + CC(C)(C)CN: hydrolysis of the C(=O)-N bond; 7.4; 5.4
CC(C1CCCCC1)n1ccnc1 + ClCl ⇌ CC(C1CCCC(Cl)C1)n1ccnc1 + Cl: chlorination of a saturated carbon; -32.0; -31.3
CC(=O)OCCc1cccc(CO)c1 + O ⇌ CC(=O)O + OCCc1cccc(CO)c1: hydrolysis of the C(=O)-O bond; 3.6; 2.1
COC(=O)C=CCC(C)C + Cl ⇌ COC(=O)C(Cl)CCC(C)C: addition of hydrogen chloride to the C=C bond; -9.1; 1.8